Bonds broken and formed (computed, gas phase, 298.15 K, bond dissociation enthalpies in kJ/mol, machine-learned potential, ±1.8 kJ/mol)

CC[SiH2]OC + chlorine (ClCl) -> hydrogen chloride (Cl) + CC[SiH2]OCCl; broken H-C in CC[SiH2]OC 403.9, Cl-Cl in chlorine (ClCl) 242.0; formed H-Cl in hydrogen chloride (Cl) 431.1, C-Cl in CC[SiH2]OCCl 348.3; ΔH 645.9 - 779.4 = -133.5 kJ/mol